Calculated electron affinities of radicals (isolated molecules, 298.15 K, machine-learned potential, ±2 kJ/mol):

radical,anion,electron affinity (kJ/mol)
[C]#Cc1ccc(F)nn1,[C-]#Cc1ccc(F)nn1,363.9
COCCOP([O])(=O)O,COCCOP(=O)([O-])O,413.0
[CH2]C(=O)c1cocn1,[CH2-]C(=O)c1cocn1,199.2
[NH]c1nnn(CCO)n1,[NH-]c1nnn(CCO)n1,229.2
Nc1nnn(CC[O])n1,Nc1nnn(CC[O-])n1,235.9
CC#CC=C(C)B([O])O,CC#CC=C(C)B([O-])O,307.3
C=Cc1ccc(C[NH])s1,C=Cc1ccc(C[NH-])s1,116.6